Geometry, computed (isolated molecules, Å, at the energy minimum)

**C=C(C)/C=C/CO, C6H10O**

17
C=C(C)/C=C/CO C6H10O
C 2.5597 -0.4305 0.0323
C 1.2848 -0.3844 -0.3808
C 0.8406 -1.0580 -1.6446
C 0.2932 0.3367 0.4145
C -1.0043 0.4655 0.1062
C -1.9763 1.2054 0.9647
O -3.0373 0.3670 1.4099
H 2.8676 0.0604 0.9455
H 3.3163 -0.9553 -0.5333
H 1.6749 -1.5635 -2.1248
H 0.4248 -0.3341 -2.3463
H 0.0622 -1.7941 -1.4402
H 0.6605 0.8045 1.3232
H -1.4083 0.0058 -0.7882
H -2.4620 2.0007 0.4011
H -1.4551 1.6618 1.8109
H -2.6414 -0.3878 1.8499

Rotational constants (GHz): 6.602, 1.143, 1.035

**C=C(C)/C=C\CO, C6H10O**

17
C=C(C)/C=C\CO C6H10O
C -1.1348 -1.3820 0.1194
C -0.6074 -0.5450 -0.7824
C -0.2595 -0.9943 -2.1728
C -0.3678 0.8772 -0.4940
C 0.1484 1.3983 0.6279
C 0.6655 0.6518 1.8162
O 1.8778 1.2264 2.2920
H -1.3055 -2.4225 -0.1206
H -1.4371 -1.0382 1.0980
H -0.5157 -2.0402 -2.3259
H -0.7943 -0.3955 -2.9117
H 0.8059 -0.8637 -2.3665
H -0.6194 1.5638 -1.2961
H 0.2569 2.4750 0.6951
H -0.0305 0.7260 2.6518
H 0.7944 -0.4072 1.5847
H 2.5230 1.1700 1.5849

Rotational constants (GHz): 5.352, 1.339, 1.238

**O=C(Oc1ccccc1NO)c1cnc2c(n1)CCCCN2, C15H16N4O3**

38
O=C(Oc1ccccc1NO)c1cnc2c(n1)CCCCN2 C15H16N4O3
O 2.6623 -1.2661 1.2973
C 1.6212 -0.7497 0.9923
O 1.0122 0.2328 1.6938
C 1.6971 0.8257 2.7511
C 2.1203 0.1213 3.8614
C 2.7189 0.8129 4.9097
C 2.8698 2.1921 4.8297
C 2.4386 2.8928 3.7086
C 1.8510 2.2085 2.6500
N 1.4720 2.8286 1.4449
O 1.1062 4.1873 1.6491
C 0.8330 -1.1206 -0.2117
C 1.2193 -2.2252 -0.9530
N 0.5287 -2.6225 -2.0207
C -0.5315 -1.8929 -2.3661
C -0.8653 -0.6947 -1.6801
N -0.1920 -0.3465 -0.5939
C -1.8814 0.2840 -2.1920
C -3.3038 -0.2389 -2.3738
C -3.4580 -1.1716 -3.5641
C -2.6910 -2.4730 -3.4243
N -1.2336 -2.3296 -3.4707
H 1.9845 -0.9487 3.8975
H 3.0584 0.2748 5.7823
H 3.3270 2.7324 5.6461
H 2.5419 3.9648 3.6488
H 0.6655 2.3654 1.0436
H 1.7123 4.6595 1.0739
H 2.0913 -2.7983 -0.6730
H -1.8754 1.1169 -1.4917
H -1.5265 0.6615 -3.1570
H -3.6311 -0.7435 -1.4607
H -3.9620 0.6197 -2.5111
H -4.5126 -1.4238 -3.6903
H -3.1333 -0.6646 -4.4754
H -2.9509 -3.1296 -4.2526
H -2.9979 -2.9764 -2.4997
H -0.7850 -3.1651 -3.8183

Rotational constants (GHz): 0.633, 0.134, 0.117

**CNCN(C)[C@@]1(Cl)CCCCN1, C8H18ClN3**

30
CNCN(C)[C@@]1(Cl)CCCCN1 C8H18ClN3
C 2.0112 -1.5942 2.2764
N 1.2384 -0.5142 2.8707
C 0.0303 -0.2153 2.1293
N 0.3748 0.5369 0.9237
C 0.7340 1.9086 1.2537
C -0.5040 0.3637 -0.1647
Cl -2.2884 0.8322 0.3452
C -0.1890 1.2851 -1.3401
C -1.0021 0.9474 -2.5844
C -0.8947 -0.5331 -2.9222
C -1.3063 -1.3630 -1.7145
N -0.5608 -1.0319 -0.5036
H 2.8684 -1.8188 2.9071
H 1.4300 -2.5133 2.1284
H 2.3836 -1.2683 1.3068
H 0.9875 -0.7472 3.8209
H -0.6243 0.3860 2.7692
H -0.5151 -1.1058 1.8136
H 1.3076 2.3669 0.4536
H 1.3590 1.8680 2.1412
H -0.1525 2.5187 1.4614
H 0.8772 1.1492 -1.5503
H -0.3479 2.3229 -1.0567
H -0.6489 1.5607 -3.4138
H -2.0475 1.2068 -2.4116
H -1.5263 -0.7798 -3.7769
H 0.1360 -0.7774 -3.1973
H -1.1628 -2.4270 -1.8980
H -2.3648 -1.2077 -1.5035
H 0.3973 -1.3560 -0.5634

Rotational constants (GHz): 1.247, 0.562, 0.506

**FC(F)(F)Oc1ccc([SiH3])cc1, C7H7F3OSi**

19
FC(F)(F)Oc1ccc([SiH3])cc1 C7H7F3OSi
F -1.7905 4.0311 1.4390
C -1.0933 3.2043 0.6845
F -1.5587 3.2794 -0.5625
F 0.1723 3.6238 0.6616
O -1.2222 1.9731 1.2127
C -0.5986 0.8822 0.6184
C 0.2066 0.9459 -0.5089
C 0.7697 -0.2344 -0.9870
C 0.5474 -1.4675 -0.3701
Si 1.2963 -3.0302 -1.0537
C -0.2692 -1.4849 0.7677
C -0.8414 -0.3232 1.2622
H 0.4056 1.8775 -1.0125
H 1.4037 -0.1758 -1.8625
H 0.3958 -3.6704 -2.0332
H 1.5399 -3.9810 0.0482
H 2.5667 -2.7024 -1.7290
H -0.4605 -2.4166 1.2843
H -1.4697 -0.3311 2.1407

Rotational constants (GHz): 2.641, 0.352, 0.330

**CP(C)[C@@H]1CC[C@@H]2CCCC[C@@H]2C1, C12H23P**

36
CP(C)[C@@H]1CC[C@@H]2CCCC[C@@H]2C1 C12H23P
C 0.2275 -2.6633 -3.0001
P 1.5616 -1.8211 -2.0549
C 2.2325 -0.7865 -3.4195
C 0.5563 -0.5468 -1.1706
C 1.4483 0.4024 -0.3754
C 0.6311 1.5641 0.2105
C -0.8483 1.2117 0.4367
C -1.4996 2.1376 1.4667
C -1.0107 1.8716 2.8889
C -1.1728 0.4021 3.2635
C -0.4880 -0.5034 2.2450
C -1.0353 -0.2555 0.8392
C -0.4434 -1.2160 -0.2182
H 0.6790 -3.2900 -3.7688
H -0.4433 -1.9465 -3.4787
H -0.3514 -3.3084 -2.3418
H 2.9926 -0.1054 -3.0405
H 2.7059 -1.4325 -4.1585
H 1.4472 -0.2074 -3.9096
H 0.0105 0.0278 -1.9296
H 1.9219 -0.1731 0.4241
H 2.2578 0.7954 -0.9924
H 1.0899 1.8909 1.1447
H 0.6742 2.4211 -0.4650
H -1.3697 1.3538 -0.5148
H -2.5831 1.9886 1.4360
H -1.3164 3.1799 1.1934
H 0.0424 2.1487 2.9806
H -1.5574 2.5039 3.5900
H -2.2386 0.1543 3.2953
H -0.7756 0.2207 4.2634
H 0.5915 -0.3258 2.2620
H -0.6350 -1.5527 2.5106
H -2.1144 -0.4365 0.8925
H 0.0626 -2.0405 0.2960
H -1.2499 -1.6631 -0.8006

Rotational constants (GHz): 1.646, 0.362, 0.334